## Bonds broken and formed (computed, gas phase, 298.15 K, bond dissociation enthalpies in kcal/mol, from a machine-learned potential, ±0.6 kcal/mol)

CS(=O)(=O)c1nccc(C(=O)O)n1 + OO (hydrogen peroxide) -> O=C(O)O + CS(=O)(=O)c1nccc(O)n1: ΔH -78.6 kcal/mol
  broken: C-C in CS(=O)(=O)c1nccc(C(=O)O)n1 100.5, O-O in OO (hydrogen peroxide) 50.1
  formed: C-O in O=C(O)O 111.2, C-O in CS(=O)(=O)c1nccc(O)n1 118.0